# Isomers, computed (isolated molecules, 298.15 K)

## C7H10O2 (±0.4 kcal/mol)

isomer: ΔH relative to the lowest isomer listed (kcal/mol)
- C=C[C@@H]1C[C@@H](C)C(=O)O1: 0.0
- C=C(/C=C/C(=O)O)CC: 1.5
- C=CCC(=O)CC(C)=O: 12.3
- C=CCCC(=O)C(C)=O: 15.3
- CCCC#CCC(=O)O: 19.3
- C=C(C)CC(C=O)C=O: 22.3
- C=CC(CC=O)CC=O: 23.3
- C=CC/C=C/C(=O)CO: 26.7
- C#CCCOC(=O)CC: 28.4
- CC(=O)/C=C/[C@@H]1C[C@@H]1O: 31.1
- C=C(/C=C/OC)[C@@H]1CO1: 59.3
- C=CC[C@@H]1C=CCOO1: 87.1

## C7H17NSi (±0.19 kcal/mol)

- C[Si](C)(C)[C@@H]1C[C@H]1CN: 0.0
- C[Si](C)(C)[C@@H]1C[C@@H]1CN: 2.0

## C6H10O3S (±0.2 kcal/mol)

- CS(=O)(=O)/C=C/C=C/CO: 0.0
- CS(=O)(=O)/C=C/C=C\CO: 1.9
- CS(=O)(=O)/C=C\C=C\CO: 2.0
- CS(=O)(=O)/C=C\C=C/CO: 4.8